Calculated vibrations (gas phase, harmonic)

COc1nnc(OCC[Si](C)(C)C)nc1OC(F)(F)F, C10H16F3N3O3Si

Frequencies (harmonic, cm-1): 19, 26, 33, 48, 73, 80, 92, 113, 123, 137, 158, 169, 172, 180, 187, 209, 209, 220, 233, 235, 258, 276, 325, 335, 404, 422, 440, 478, 488, 526, 581, 591, 610, 627, 645, 674, 680, 688, 705, 709, 731, 736, 764, 779, 798, 810, 821, 863, 866, 878, 907, 956, 983, 1036, 1052, 1109, 1174, 1185, 1206, 1212, 1221, 1249, 1268, 1272, 1287, 1288, 1295, 1299, 1336, 1368, 1390, 1448, 1450, 1459, 1462, 1463, 1470, 1474, 1478, 1483, 1495, 1508, 1518, 1528, 1587, 1663, 3023, 3024, 3025, 3026, 3061, 3074, 3085, 3101, 3106, 3108, 3109, 3112, 3117, 3134, 3142, 3183
Zero-point energy: 7.330 eV
Entropy at 298.15 K (vibrations below 60 cm^-1 counted as 60): 650.3 J/(mol K)
Rotational constants (GHz): 0.433, 0.185, 0.153

C[C@@H](c1ccnnc1)[C@@H]1CCc2ccccc2C1, C16H18N2

Frequencies (harmonic, cm-1): 30, 33, 52, 82, 131, 166, 176, 214, 225, 258, 261, 302, 339, 377, 382, 430, 443, 469, 493, 514, 568, 590, 616, 630, 679, 717, 747, 757, 775, 814, 826, 858, 869, 883, 908, 932, 950, 952, 970, 995, 998, 1014, 1028, 1045, 1057, 1066, 1071, 1101, 1124, 1128, 1141, 1151, 1172, 1173, 1177, 1214, 1220, 1227, 1256, 1264, 1282, 1310, 1312, 1326, 1335, 1349, 1360, 1380, 1383, 1406, 1411, 1419, 1480, 1485, 1485, 1490, 1501, 1503, 1512, 1533, 1595, 1629, 1631, 1654, 2988, 3000, 3013, 3018, 3022, 3038, 3073, 3077, 3083, 3112, 3130, 3164, 3167, 3171, 3181, 3189, 3198, 3204
Zero-point energy: 8.347 eV
Entropy at 298.15 K (vibrations below 60 cm^-1 counted as 60): 512.7 J/(mol K)
Rotational constants (GHz): 1.153, 0.200, 0.183

C[C@@H](c1ccnnc1)[C@H]1CCc2ccccc2C1, C16H18N2

Frequencies (harmonic, cm-1): 23, 33, 66, 72, 119, 178, 207, 221, 246, 265, 293, 326, 366, 377, 391, 425, 441, 483, 502, 528, 565, 588, 610, 668, 690, 716, 736, 760, 774, 812, 823, 845, 869, 878, 903, 936, 953, 954, 982, 994, 998, 999, 1012, 1019, 1055, 1065, 1069, 1092, 1111, 1126, 1134, 1139, 1172, 1174, 1183, 1206, 1210, 1234, 1248, 1265, 1278, 1306, 1313, 1327, 1333, 1349, 1373, 1377, 1390, 1399, 1410, 1424, 1483, 1484, 1487, 1492, 1500, 1504, 1518, 1531, 1595, 1628, 1630, 1654, 3015, 3017, 3026, 3036, 3038, 3046, 3071, 3074, 3089, 3111, 3125, 3164, 3168, 3168, 3180, 3189, 3196, 3205
Zero-point energy: 8.358 eV
Entropy at 298.15 K (vibrations below 60 cm^-1 counted as 60): 507.6 J/(mol K)
Rotational constants (GHz): 0.729, 0.300, 0.241

C=C(/C=C\CN)OC(F)(F)F, C6H8F3NO

Frequencies (harmonic, cm-1): 24, 46, 72, 100, 122, 209, 228, 272, 334, 361, 414, 436, 486, 577, 581, 619, 678, 718, 759, 763, 847, 857, 860, 901, 965, 995, 1018, 1052, 1100, 1176, 1219, 1247, 1255, 1295, 1329, 1343, 1396, 1423, 1475, 1500, 1652, 1664, 1710, 3030, 3075, 3159, 3188, 3194, 3292, 3503, 3590
Zero-point energy: 3.850 eV
Entropy at 298.15 K (vibrations below 60 cm^-1 counted as 60): 441.9 J/(mol K)
Rotational constants (GHz): 1.712, 0.679, 0.534

CN(c1ncc(O)n1B(O)O[Si](C)(C)C)[C@@H]1CCS[C@@H]([N+](=O)[O-])C1, C12H23BN4O5SSi

Frequencies (harmonic, cm-1): 18, 29, 30, 39, 44, 52, 62, 74, 84, 125, 130, 133, 152, 157, 172, 187, 193, 206, 220, 232, 242, 248, 263, 279, 283, 288, 295, 312, 333, 341, 367, 388, 417, 443, 461, 479, 497, 502, 561, 586, 613, 636, 643, 673, 675, 683, 689, 693, 704, 714, 742, 763, 765, 769, 779, 785, 797, 800, 830, 863, 871, 875, 887, 913, 944, 971, 1008, 1026, 1043, 1078, 1082, 1120, 1128, 1138, 1154, 1164, 1181, 1229, 1242, 1262, 1272, 1278, 1293, 1297, 1298, 1300, 1305, 1323, 1342, 1354, 1370, 1387, 1396, 1403, 1430, 1450, 1454, 1457, 1461, 1462, 1464, 1468, 1474, 1476, 1479, 1487, 1496, 1498, 1516, 1590, 1605, 1695, 3016, 3026, 3031, 3034, 3044, 3046, 3065, 3092, 3092, 3098, 3110, 3110, 3113, 3116, 3117, 3124, 3125, 3127, 3129, 3153, 3277, 3740, 3878
Zero-point energy: 10.173 eV
Entropy at 298.15 K (vibrations below 60 cm^-1 counted as 60): 732.5 J/(mol K)
Rotational constants (GHz): 0.237, 0.189, 0.143

O=C(O)[C@@H](N[C@H]1CO1)c1ccc(F)cc1, C10H10FNO3

Frequencies (harmonic, cm-1): 30, 44, 55, 73, 78, 124, 174, 191, 279, 300, 371, 380, 420, 424, 470, 516, 550, 567, 593, 631, 653, 707, 738, 768, 787, 823, 833, 853, 865, 896, 935, 963, 982, 986, 1035, 1100, 1110, 1143, 1157, 1171, 1173, 1178, 1218, 1230, 1267, 1286, 1311, 1319, 1322, 1356, 1387, 1416, 1453, 1519, 1551, 1553, 1646, 1658, 1824, 3020, 3106, 3187, 3188, 3194, 3202, 3217, 3218, 3542, 3774
Zero-point energy: 5.213 eV
Entropy at 298.15 K (vibrations below 60 cm^-1 counted as 60): 489.4 J/(mol K)
Rotational constants (GHz): 1.091, 0.321, 0.289